## Enthalpies of isomers, calculated (gas phase, 298.15 K)

### C13H17NO2 (±0.7 kcal/mol)

isomer,enthalpy above the lowest of these (kcal/mol)
C=CCCC(=O)N(C)COc1ccccc1,0.0
CON1CC[C@@H](Cc2ccccc2)CC1=O,13.7

### C5H8O4S (±0.5 kcal/mol)

isomer,enthalpy above the lowest of these (kcal/mol)
CS(=O)(=O)[C@@H]1CCOC1=O,0.0
CS(=O)(=O)[C@@H]1COC(=O)C1,0.4
CS(=O)(=O)[C@@H]1C[C@H]1C(=O)O,8.5
CC(=O)OCC(=O)[S@@](C)=O,16.2
COC(=O)C(=O)C[S@@](C)=O,22.9
C#CC[C@@H](C)OS(=O)(=O)O,35.8
CS(=O)(=O)CC(=O)[C@@H]1CO1,37.7
CC(=O)[C@@H]1O[C@H]1S(C)(=O)=O,39.1
CC(=O)O[C@@H]1O[C@H]1[S@@](C)=O,39.1
COC(=C=O)CS(C)(=O)=O,49.9
CS(=O)(=O)[C@@H]1O[C@H]1[C@H]1CO1,65.6
CS(=O)(=O)[C@@H]1C=CCOO1,86.2

### C5H9O5P (±0.5 kcal/mol)

isomer,enthalpy above the lowest of these (kcal/mol)
C=C(C)CC(=O)OP(=O)(O)O,0.0
CC(=O)C/C=C\OP(=O)(O)O,9.2
CC(=O)CC(=O)CP(=O)(O)O,9.9
C=CCOC(=O)CP(=O)(O)O,21.1

### C15H19NO4 (±0.3 kcal/mol)

isomer,enthalpy above the lowest of these (kcal/mol)
COc1ccccc1OC(=O)[C@@H]1CC[C@@H](C(C)=O)NC1,0.0
COc1ccccc1OC(=O)[C@@H]1CC[C@H](C(C)=O)NC1,0.0

### C9H17NO (±0.5 kcal/mol)

isomer,enthalpy above the lowest of these (kcal/mol)
OC[C@@H]1C[C@@H]2CCCC[C@H]2N1,0.0
CN[C@@H]1CCC[C@H](C(C)=O)C1,1.0
C1CO[C@@H]2CCNCC[C@H]2C1,11.5
CCO[C@@H]1C[C@H]2CCN[C@H]2C1,11.8
CO/N=C/C1CCCCCC1,46.0

### C20H33NOS (±1 kcal/mol)

isomer,enthalpy above the lowest of these (kcal/mol)
CC(=O)N[C@@H]1C[C@@]2(CCC3CCCCC3)CCC[C@@H]3CC[C@@]32S1,0.0
O=C(C[C@@H]1C[C@@H]2CCCCC[C@H]2C[C@@H]1S)[C@]12CCC[C@H]1NCC2,1.8
CC(C)C[C@@H]1Cc2oncc2[C@@H](CCC[C@H]2CCCCCS2)C1,32.5

### C13H18ClN3O3S (±0.3 kcal/mol)

isomer,enthalpy above the lowest of these (kcal/mol)
COC(=O)[C@]1([C@@H](C)O)C[C@@H](S[C@@]2(Cl)CCc3n[nH]nc32)C1,0.0
COC(=O)[C@]1([C@@H](C)O)C[C@H](S[C@]2(Cl)CCc3n[nH]nc32)C1,0.2
COC(=O)[C@]1([C@@H](C)O)C[C@H](S[C@@]2(Cl)CCc3n[nH]nc32)C1,0.3
COC(=O)[C@]1([C@@H](C)O)C[C@@H](S[C@]2(Cl)CCc3n[nH]nc32)C1,1.0

### C11H15NO2 (±0.2 kcal/mol)

isomer,enthalpy above the lowest of these (kcal/mol)
Cc1ccc(C[C@@](N)(O)[C@@H]2CO2)cc1,0.0
Cc1ccc(C[C@@](N)(O)[C@H]2CO2)cc1,0.5